# Electron affinities of radicals, computed (gas phase, 298.15 K, ±0.02 eV)

radical,anion,electron affinity (eV)
Clc1ccc2c(c1)[N]C=C2C1CC1,Clc1ccc2c(C3CC3)c[n-]c2c1,2.530
Clc1ccc2c(c1)[N]C=C2,Clc1ccc2cc[n-]c2c1,2.701
Clc1ccc2c(c1)[N]C=C2Cc1ccccc1,Clc1ccc2c(Cc3ccccc3)c[n-]c2c1,2.710
ClC1=C[N]c2cc(Cl)ccc21,Clc1ccc2c(Cl)c[n-]c2c1,2.864
FC(F)(F)C1=C[N]c2cc(C3CC3)ccc21,FC(F)(F)c1c[n-]c2cc(C3CC3)ccc12,3.023
FC(F)(F)C1=C[N]c2cc(Cl)ccc21,FC(F)(F)c1c[n-]c2cc(Cl)ccc12,3.356